**Heats of reaction, calculated (gas phase, 298.15 K, ±0.4 to 1 kcal/mol)**

reaction: type; reaction enthalpy (kcal/mol)
- CN(C=O)CO + OO = CN(CO)C(=O)O + O: oxidation of the C(=O)-H group with hydrogen peroxide; -82.7
- CN(C=O)CO = CN(C=O)C=O + [H][H]: loss of hydrogen from the alcohol; 7.7
- CN(C=O)CO + ClCl = O=CN(CO)CCl + Cl: chlorination of a saturated carbon; -29.0
- CN(C=O)CO + O = CNCO + O=CO: hydrolysis of the C(=O)-N bond; 8.5
- CN(CCO)C(=O)CC#N + ClCl = CN(CCO)C(=O)C(Cl)C#N + Cl: chlorination of a saturated carbon; -20.1
- CN(CCO)C(=O)CC#N + C = CC#N + CC(=O)N(C)CCO: exchange of groups with methane; -1.7
- CN(CCO)C(=O)CC#N + O = CN(CCO)C(=O)CC(N)=O: addition of water to the C≡N bond; -23.1
- CN(CCO)C(=O)CC#N + ClCl = N#CCC(=O)N(CCl)CCO + Cl: chlorination of a saturated carbon; -29.2
- COC(=O)c1cc2ccc(C(=O)O)cc2o1 + O[N+](=O)[O-] = COC(=O)c1cc2cc([N+](=O)[O-])c(C(=O)O)cc2o1 + O: nitration of the aromatic ring with nitric acid; -21.8
- COC(=O)c1cc2ccc(C(=O)O)cc2o1 + ClCl = O=C(O)c1ccc2cc(C(=O)OCCl)oc2c1 + Cl: chlorination of a saturated carbon; -27.5
- COC(=O)c1cc2ccc(C(=O)O)cc2o1 + CN = CNC(=O)c1ccc2cc(C(=O)OC)oc2c1 + O: condensation of the acid with methylamine; -5.5
- COC(=O)c1cc2ccc(C(=O)O)cc2o1 + C = COC=O + Cc1cc2ccc(C(=O)O)cc2o1: exchange of groups with methane; 3.9
- CP(C)C1CCC1CN + C = CC1CCC1P(C)C + CN: exchange of groups with methane; 4.7
- CP(C)C1CCC1CN + [H][H] = CP(C)CCCCCN: opening of the four-membered ring with hydrogen; -31.3
- CP(C)C1CCC1CN + [H][H] = CCC(CN)CP(C)C: opening of the four-membered ring with hydrogen; -31.7
- CP(C)C1CCC1CN + ClCl = CP(C)C1CC(Cl)C1CN + Cl: chlorination of a saturated carbon; -32.7
- CN1CC1 + ClCl = CN1CC1Cl + Cl: chlorination of a saturated carbon; -29.6
- CN1CC1 + ClCl = ClCN1CC1 + Cl: chlorination of a saturated carbon; -32.1
- CC(C#N)CS(C)(=O)=O + C = C#N + CC(C)CS(C)(=O)=O: exchange of groups with methane; 8.0
- CC(C#N)CS(C)(=O)=O + C = CCC#N + CCS(C)(=O)=O: exchange of groups with methane; 1.5
- CC(C#N)CS(C)(=O)=O + O = CC(CS(C)(=O)=O)C(N)=O: addition of water to the C≡N bond; -20.5
- CC(C#N)CS(C)(=O)=O + ClCl = CS(=O)(=O)CC(C#N)CCl + Cl: chlorination of a saturated carbon; -25.6